Conformers (calculated, gas phase, atoms numbered as in the SMILES, hydrogens last, ±0.004 eV)

CO[C@H]1CC[C@H](Cl)N[C@@H](/C=C/[C@H]2CNCO2)CC1:

| conformer | shape | ΔE (eV) |
| --- | --- | --- |
| 1 | C1-O2-C3-C4 79°; N8-C9-C10-C11 -35°; C10-C11-C12-C13 -109° | 0.000 |
| 2 | C1-O2-C3-C4 75°; N8-C9-C10-C11 -118°; C10-C11-C12-C13 121° | 0.006 |
| 3 | C1-O2-C3-C4 156°; N8-C9-C10-C11 -118°; C10-C11-C12-C13 -112° | 0.035 |
| 4 | C1-O2-C3-C4 -62°; N8-C9-C10-C11 -124°; C10-C11-C12-C13 -113° | 0.072 |
| 5 | C1-O2-C3-C4 165°; N8-C9-C10-C11 -17°; C10-C11-C12-C13 54° | 0.115 |

CO[C@H]1CC[C@H](Cl)N[C@@H](/C=C/[C@@H]2CNCO2)CC1:

| conformer | shape | ΔE (eV) |
| --- | --- | --- |
| 1 | C1-O2-C3-C4 156°; N8-C9-C10-C11 -112°; C10-C11-C12-C13 -121° | 0.000 |
| 2 | C1-O2-C3-C4 156°; N8-C9-C10-C11 -113°; C10-C11-C12-C13 114° | 0.007 |
| 3 | C1-O2-C3-C4 65°; N8-C9-C10-C11 -111°; C10-C11-C12-C13 116° | 0.015 |
| 4 | C1-O2-C3-C4 65°; N8-C9-C10-C11 25°; C10-C11-C12-C13 -119° | 0.057 |
| 5 | C1-O2-C3-C4 170°; N8-C9-C10-C11 -116°; C10-C11-C12-C13 -122° | 0.072 |

O=C(Nc1ccnnn1)C1CCSCC1:

| conformer | shape | ΔE (eV) |
| --- | --- | --- |
| 1 | O1-C2-N3-C4 -2°; C2-N3-C4-C5 1°; O1-C2-C10-C11 82°; C2 on C10 equatorial | 0.000 |
| 2 | O1-C2-N3-C4 4°; C2-N3-C4-C5 -3°; O1-C2-C10-C11 31°; C2 on C10 equatorial | 0.001 |
| 3 | O1-C2-N3-C4 0°; C2-N3-C4-C5 0°; O1-C2-C10-C11 -117°; C2 on C10 equatorial | 0.026 |
| 4 | O1-C2-N3-C4 -1°; C2-N3-C4-C5 -2°; O1-C2-C10-C11 -12°; C2 on C10 axial | 0.034 |
| 5 | O1-C2-N3-C4 3°; C2-N3-C4-C5 -2°; O1-C2-C10-C11 15° | 0.191 |

C=CO[C@H](/C=C/COC)C(=O)OC:

| conformer | shape | ΔE (eV) |
| --- | --- | --- |
| 1 | C1-C2-O3-C4 0°; C2-O3-C4-C5 -170°; O3-C4-C5-C6 -3°; C5-C6-C7-O8 -124°; C6-C7-O8-C9 69° | 0.000 |
| 2 | C1-C2-O3-C4 0°; C2-O3-C4-C5 -170°; O3-C4-C5-C6 -4°; C5-C6-C7-O8 123°; C6-C7-O8-C9 -68° | 0.012 |
| 3 | C1-C2-O3-C4 0°; C2-O3-C4-C5 -170°; O3-C4-C5-C6 -4°; C5-C6-C7-O8 124°; C6-C7-O8-C9 177° | 0.015 |
| 4 | C1-C2-O3-C4 1°; C2-O3-C4-C5 -172°; O3-C4-C5-C6 128°; C5-C6-C7-O8 -127°; C6-C7-O8-C9 -177° | 0.016 |
| 5 | C1-C2-O3-C4 7°; C2-O3-C4-C5 -83°; O3-C4-C5-C6 -9°; C5-C6-C7-O8 123°; C6-C7-O8-C9 -69° | 0.068 |

NC[C@H]1CN[C@H](/C=N/c2nccnn2)C1:

| conformer | shape | ΔE (eV) |
| --- | --- | --- |
| 1 | H16-N1-C2-C3 179°; N1-C2-C3-C4 -178°; N5-C6-C7-N8 -3°; C7-N8-C9-N10 -136°; hydrogen bond N5-H···N8 2.22 Å | 0.000 |
| 2 | H16-N1-C2-C3 65°; N1-C2-C3-C4 62°; N5-C6-C7-N8 -4°; C7-N8-C9-N10 -137°; hydrogen bond N5-H···N8 2.20 Å | 0.004 |
| 3 | H16-N1-C2-C3 52°; N1-C2-C3-C4 66°; N5-C6-C7-N8 1°; C7-N8-C9-N10 -139° | 0.021 |
| 4 | H16-N1-C2-C3 86°; N1-C2-C3-C4 -52°; N5-C6-C7-N8 -117°; C7-N8-C9-N10 -135° | 0.048 |
| 5 | H16-N1-C2-C3 59°; N1-C2-C3-C4 179°; N5-C6-C7-N8 -133°; C7-N8-C9-N10 -137° | 0.064 |

NC[C@H]1CN[C@@H](/C=N/c2nccnn2)C1:

| conformer | shape | ΔE (eV) |
| --- | --- | --- |
| 1 | H16-N1-C2-C3 73°; N1-C2-C3-C4 -67°; N5-C6-C7-N8 -6°; C7-N8-C9-N10 54° | 0.000 |
| 2 | H16-N1-C2-C3 -173°; N1-C2-C3-C4 67°; N5-C6-C7-N8 -135°; C7-N8-C9-N10 -140° | 0.050 |
| 3 | H16-N1-C2-C3 58°; N1-C2-C3-C4 65°; N5-C6-C7-N8 -1°; C7-N8-C9-N10 139° | 0.059 |
| 4 | H16-N1-C2-C3 -73°; N1-C2-C3-C4 -58°; N5-C6-C7-N8 115°; C7-N8-C9-N10 -42°; hydrogen bond N5-H···N1 2.28 Å | 0.064 |
| 5 | H16-N1-C2-C3 -70°; N1-C2-C3-C4 -176°; N5-C6-C7-N8 -128°; C7-N8-C9-N10 -138° | 0.066 |